Acidities, computed (gas phase, 298.15 K, machine-learned potential, ±0.5 kcal/mol)

**N=C(O)CCCO**

ion formed: atom | deprotonation enthalpy (kcal/mol)
N=C([O-])CCCO: O | 337.1

**C#Cc1cccc2cc(S)[nH]c12**

C#Cc1cccc2cc([S-])[nH]c12: S | 328.2
C#Cc1cccc2cc(S)[n-]c12: N | 340.9
[C-]#Cc1cccc2cc(S)[nH]c12: C | 364.2

**O=C(CO)Cc1cccs1**

O=C([CH-]c1cccs1)CO: C | 341.6
O=C([CH-]O)Cc1cccs1: C | 354.9
O=C(C[O-])Cc1cccs1: O | 359.6

**O=P(O)(O)OP(=O)(O)OCOc1ccccc1**

O=P(O)(O)OP(=O)([O-])OCOc1ccccc1: O | 302.8
O=P([O-])(O)OP(=O)(O)OCOc1ccccc1: O | 306.2